**Calculated tautomeric equilibria (gas phase, 298.15 K, ±1.5 kJ/mol)**

tautomer A: tautomer B | ΔH (A to B) (kJ/mol) | ΔG (A to B) (kJ/mol)
- C=C(O)OC(=N)C[SiH3]: CC(=O)OC(=N)C[SiH3] | -82 | -87
- CC(=O)OC=C(N)O: CC(=O)OCC(=N)O | -57 | -55
- C=C(O)OC=C(N)O: CC(=O)OCC(=N)O | -159 | -161
- C=C(O)OCC(=N)O: CC(=O)OCC(=N)O | -108 | -111
- C=C(O)OCC(N)=O: CC(=O)OCC(=N)O | -59 | -62
- C=C(O)OCC(=N)c1ccc(Cl)cc1: CC(=O)OCC(=N)c1ccc(Cl)cc1 | -109 | -112
- C=C(O)OC=C(N)c1ccc(Cl)cc1: CC(=O)OCC(=N)c1ccc(Cl)cc1 | -113 | -115
- CC(=O)OC=C(N)c1ccc(Cl)cc1: CC(=O)OCC(=N)c1ccc(Cl)cc1 | -5 | -5